# Computed binding of pairs of molecules (isolated molecules, best geometry found, against the relaxed molecules far apart, from a machine-learned potential, ±0.004 eV)

pair	energy gained on contact (eV)	closest contact
methanethiol (CS) with thiophene (c1ccsc1)	0.140	H···C 2.87 Å
C=C=CCCC with dimethyl sulfide (CSC)	0.161	H···H 2.47 Å